Bonds broken and formed, calculated (gas phase, 298.15 K, bond dissociation enthalpies in kJ/mol, from a machine-learned potential, ±2 kJ/mol):

CC(=O)c1c[nH]c(C(C)C)c1 + ClCl → Cl + CC(=O)c1c[nH]c(C(C)CCl)c1
Broken: H-C in CC(=O)c1c[nH]c(C(C)C)c1 425, Cl-Cl in ClCl 242
Formed: H-Cl in Cl 431, C-Cl in CC(=O)c1c[nH]c(C(C)CCl)c1 359
ΔH = 667 - 790 = -123 kJ/mol